Isomers of C14H16N2, computed (isolated molecules, 298.15 K, ±0.3 kcal/mol):

isomer: ΔH relative to the lowest isomer listed (kcal/mol)
CN(/C=C\C1CC1)Cc1ccc(C#N)cc1: 2.3
CN(/C=C/C1CC1)Cc1ccc(C#N)cc1: 0.0